# Bonds broken and formed, calculated (isolated molecules, 298.15 K, bond dissociation enthalpies in kcal/mol, ±0.5 kcal/mol)

C=Cc1c[nH]c(CC)n1 + Cl (hydrogen chloride) → CCCl (chloroethane) + C=Cc1c[nH]cn1
Broken: C-C in C=Cc1c[nH]c(CC)n1 108.4, Cl-H in Cl (hydrogen chloride) 103.0
Formed: C-Cl in CCCl (chloroethane) 84.7, C-H in C=Cc1c[nH]cn1 116.5
ΔH = 211.4 - 201.2 = 10.2 kcal/mol

C=Cc1c[nH]c(CO)n1 + S (hydrogen sulfide) → C=CS + OCc1ncc[nH]1
Broken: C-C in C=Cc1c[nH]c(CO)n1 123.0, S-H in S (hydrogen sulfide) 90.9
Formed: C-S in C=CS 86.2, C-H in OCc1ncc[nH]1 117.6
ΔH = 213.9 - 203.8 = 10.1 kcal/mol

C=Cc1c[nH]c(Cc2ccccc2)n1 + S (hydrogen sulfide) → Sc1c[nH]c(Cc2ccccc2)n1 + C=C (ethylene)
Broken: C-C in C=Cc1c[nH]c(Cc2ccccc2)n1 122.8, S-H in S (hydrogen sulfide) 90.9
Formed: C-S in Sc1c[nH]c(Cc2ccccc2)n1 92.4, C-H in C=C (ethylene) 110.5
ΔH = 213.7 - 202.9 = 10.8 kcal/mol